Bonds broken and formed (calculated, gas phase, 298.15 K, bond dissociation enthalpies in kJ/mol, from a machine-learned potential, ±2 kJ/mol)

C=CCC(N)CC(C)=O + N → C=CCN + CC(=O)CCN
Broken: C-C in C=CCC(N)CC(C)=O 287, N-H in N 449
Formed: C-N in C=CCN 297, C-H in CC(=O)CCN 385
ΔH = 736 - 682 = 54 kJ/mol